Proton affinities, computed (isolated molecules, 298.15 K, ±0.4 kcal/mol):

O=C(O)CB(O)O:

ion formed: atom | proton affinity (kcal/mol)
- OB(O)CC(O)=[OH+]: O | 198.8
- O=C(O)CB(O)[OH2+]: O | 180.3

O=C(O)CC(=O)CF:

- O=C(CF)CC(O)=[OH+]: O | 197.7